Conformers of CC(=O)[C@H](CCCO)N=O, computed (isolated molecules, atoms numbered as in the SMILES, hydrogens last, machine-learned potential, ±0.004 eV):

conformer,shape,relative energy (eV)
1,C1-C2-C4-C5 -161°; C2-C4-C5-C6 83°; C4-C5-C6-C7 -61°; C5-C6-C7-O8 74°; C6-C7-O8-H21 -173°,0.000
2,C1-C2-C4-C5 91°; C2-C4-C5-C6 54°; C4-C5-C6-C7 67°; C5-C6-C7-O8 -60°; C6-C7-O8-H21 -40°; hydrogen bond O8-H···O3 2.03 Å,0.010
3,C1-C2-C4-C5 66°; C2-C4-C5-C6 82°; C4-C5-C6-C7 -57°; C5-C6-C7-O8 -50°; C6-C7-O8-H21 170°,0.066
4,C1-C2-C4-C5 80°; C2-C4-C5-C6 63°; C4-C5-C6-C7 179°; C5-C6-C7-O8 -61°; C6-C7-O8-H21 -179°,0.080
5,C1-C2-C4-C5 83°; C2-C4-C5-C6 57°; C4-C5-C6-C7 58°; C5-C6-C7-O8 53°; C6-C7-O8-H21 69°,0.085